## Acidities, computed (isolated molecules, 298.15 K, ±0.5 kcal/mol)

### N#CC1CCN(C(=O)O)CC1

ion formed,atom,deprotonation enthalpy (kcal/mol)
N#CC1CCN(C(=O)[O-])CC1,O,337.2
N#C[C-]1CCN(C(=O)O)CC1,C,366.5

### NC(=O)c1cscc1C(N)=O

ion formed,atom,deprotonation enthalpy (kcal/mol)
[NH-]C(=O)c1cscc1C(N)=O,N,340.2

### COC(=O)CC(C)(C)[N+](=O)[O-]

ion formed,atom,deprotonation enthalpy (kcal/mol)
COC(=O)[CH-]C(C)(C)[N+](=O)[O-],C,358.3

### NCc1ccc(O)[nH]1

ion formed,atom,deprotonation enthalpy (kcal/mol)
NCc1ccc([O-])[nH]1,O,347.4
NCc1ccc(O)[n-]1,N,349.0

### NC1CC(C(F)(F)F)CC1C(F)F

ion formed,atom,deprotonation enthalpy (kcal/mol)
[NH-]C1CC(C(F)(F)F)CC1C(F)F,N,375.6

### CC(=O)C1NCCC(SC2CCCCN2)O1

ion formed,atom,deprotonation enthalpy (kcal/mol)
[CH2-]C(=O)C1NCCC(SC2CCCCN2)O1,C,357.4
CC(=O)[C-]1NCCC(SC2CCCCN2)O1,C,359.9
CC(=O)C1NCCC(SC2CCCC[N-]2)O1,N,373.9

### O=CCC(=O)C=CC[N+](=O)[O-]

ion formed,atom,deprotonation enthalpy (kcal/mol)
O=CCC(=O)C=C[CH-][N+](=O)[O-],C,319.3
O=C[CH-]C(=O)C=CC[N+](=O)[O-],C,324.8

### CC(C)CC(C)CC=O

ion formed,atom,deprotonation enthalpy (kcal/mol)
CC(C)CC(C)[CH-]C=O,C,362.7

### CC(=O)Oc1ccc(F)s1

ion formed,atom,deprotonation enthalpy (kcal/mol)
[CH2-]C(=O)Oc1ccc(F)s1,C,356.7